Computed heats of reaction (isolated molecules, 298.15 K, ±0.8 kcal/mol)

reaction,ΔH (kcal/mol),Gibbs energy of reaction (kcal/mol)
C=Cc1cccc(C=C)c1C(C)=O + C#N (hydrogen cyanide) ⇌ C=Cc1cccc(C=C)c1C(C)(O)C#N,-3.8,8.8